**Calculated geometry (gas phase, Å, at the energy minimum)**

39
C14H22N2S
H 1.53 2.34 2.22
H 2.29 -0.94 -1.46
C -1.16 1.23 -1.06
H 0.19 -0.43 -2.79
H -1.86 -2.10 2.27
C -2.69 -0.74 0.79
H 3.58 -1.08 -0.28
H -2.19 1.59 -0.99
H 4.09 1.30 -0.45
H -1.48 -3.31 -0.29
H -2.31 0.15 1.29
H 0.96 -0.80 0.50
H 1.47 1.64 -1.96
N -1.14 -0.21 -1.14
H 3.44 0.05 1.93
C 2.79 -0.42 -0.65
C -1.72 -1.12 -0.28
C 1.39 1.42 0.19
C 1.78 -0.08 0.44
H -3.51 -1.56 2.61
C -1.25 -2.34 -0.70
C -2.82 -1.86 1.82
H -3.21 -2.77 1.35
H 3.03 2.41 1.30
C 2.14 1.82 1.49
C 2.40 0.32 1.80
H 2.34 2.91 -1.09
H -4.48 -1.30 -0.30
C -4.06 -0.42 0.19
C 3.33 0.93 -1.14
S -0.32 1.94 0.37
N -0.41 -2.21 -1.79
C -0.37 -0.92 -2.02
H 1.83 -0.04 2.66
C 2.10 1.84 -1.09
H -4.75 -0.10 0.97
H 3.78 0.87 -2.12
H -0.74 1.62 -1.99
H -4.00 0.37 -0.56

Structure: CC(C)c1cncn1CS[C@]12CCC[C@H]1CC2

39
C14H22N2S
C 1.15 -2.81 0.25
H -0.64 0.87 2.73
H 1.86 -0.41 2.46
H 1.26 2.17 -0.13
H -1.15 -2.31 1.22
C -1.18 1.12 1.83
N -2.48 1.14 1.69
C -0.67 -1.75 0.41
H -2.09 2.13 -3.63
H -1.31 -0.94 0.09
H -2.60 0.78 -2.61
C 2.66 -2.87 0.23
H 3.09 -2.32 -0.60
H -0.64 -3.66 -0.85
N -0.53 1.46 0.68
C 1.64 -1.39 2.06
H 0.83 -3.47 1.07
C -1.17 2.12 -1.67
C -2.69 1.49 0.37
H 3.76 -1.41 1.46
C 0.81 -1.42 0.78
C -0.10 -2.73 -0.67
C -1.50 1.69 -0.28
H -0.31 1.54 -2.01
H 1.37 1.41 1.46
S 1.44 -0.15 -0.38
H 3.07 -3.88 0.23
H -3.22 2.40 -2.31
H -0.51 3.90 -2.72
C 0.89 1.35 0.48
C -0.80 3.61 -1.72
H 0.08 -2.21 -1.60
H 1.13 -1.97 2.83
H 0.02 3.84 -1.04
H -3.68 1.59 -0.03
H 3.27 -2.84 2.35
H -1.66 4.21 -1.41
C 2.95 -2.13 1.59
C -2.34 1.84 -2.61

Structure: CC(C)c1cncn1CS[C@]12CCC[C@@H]1CC2

24
C10H8ClF3O2
H 0.82 -0.03 0.92
H -2.59 0.41 -0.77
C 0.24 -1.60 2.24
F 2.76 0.29 -3.68
C 0.01 -0.65 1.25
C -1.59 0.46 -0.37
F 3.63 1.29 -1.99
C -0.82 1.41 -0.92
H -3.28 -1.23 0.72
O 1.53 1.69 -2.59
C 1.21 2.42 -1.42
H -1.19 2.05 -1.72
C -0.80 -2.40 2.68
C -1.27 -0.50 0.68
F 2.17 -0.25 -1.69
H -2.88 -2.91 2.48
H 2.11 2.72 -0.90
C -2.08 -2.28 2.13
H 0.65 3.28 -1.79
H 1.22 -1.71 2.67
C 2.51 0.77 -2.48
Cl -0.51 -3.58 3.91
C -2.29 -1.33 1.14
O 0.46 1.68 -0.51

Structure: FC(F)(F)OCO/C=C\c1ccc(Cl)cc1

19
C7H8F2N2
C -1.15 -0.81 -1.03
C -0.31 1.20 -2.20
H -0.82 1.68 0.28
F 2.64 -1.51 2.84
N -1.98 -1.62 -1.01
C -0.12 0.25 -1.05
H 0.85 -0.25 -1.16
F 0.72 -2.49 3.14
H 0.16 1.01 2.24
C 1.29 -1.29 2.83
N -0.09 1.00 0.19
H 0.46 1.95 -2.28
H 1.06 -0.59 3.63
C -1.32 1.15 -3.07
H -1.39 1.87 -3.87
C 0.30 0.38 1.36
H 0.98 -1.52 0.67
C 0.84 -0.83 1.50
H -2.10 0.40 -3.00

Structure: C=C[C@H](C#N)N/C=C/C(F)F

30
C11H14N2O3
C -0.34 0.89 -1.82
C -1.12 -1.08 -0.63
H -0.35 1.83 2.96
H 2.86 2.83 -0.66
H 1.56 -1.65 -1.06
C 2.17 2.62 0.15
C 2.46 2.97 1.46
C 0.97 1.98 -0.14
N -0.17 -0.48 -1.40
C 0.06 1.69 0.87
C -1.93 -3.38 0.35
H -0.36 0.94 -2.91
H 3.39 3.47 1.68
H -0.02 -2.49 0.50
C 1.03 -1.17 -1.87
C -0.82 -2.51 -0.24
H -1.27 1.26 -1.40
C 0.36 2.05 2.18
C 1.56 2.69 2.48
H -3.12 -1.77 0.68
O 0.77 1.69 -1.47
H -0.88 1.20 0.66
H 1.69 -0.42 -2.30
O -1.76 -4.59 0.38
N -3.01 -2.76 0.85
H 0.79 -1.91 -2.64
H -0.43 -3.07 -1.09
O -2.12 -0.47 -0.27
H -3.75 -3.33 1.20
H 1.79 2.97 3.50

Structure: CN(COc1ccccc1)C(=O)CC(N)=O

37
C14H18N4O
N -3.22 -0.24 2.70
H -3.55 -0.58 0.60
C -2.97 -0.98 1.43
C 0.53 -1.21 -1.02
C 1.21 -0.16 -3.01
N -0.05 -2.31 -0.37
N 1.76 0.74 -0.84
H 0.10 -2.02 -2.97
C 0.56 -1.21 -2.43
H 0.62 0.93 2.25
H 0.16 0.34 5.19
O -1.66 0.71 4.32
H -1.89 1.39 2.41
H 0.57 0.71 -4.85
C -1.99 0.45 2.98
C 2.47 1.87 -2.96
H 0.06 1.89 4.35
H 3.41 2.20 -2.51
H -1.23 -0.03 0.46
H 1.81 2.74 -3.02
H 3.57 0.64 -4.35
H 1.16 -0.48 3.16
H 2.66 1.92 -5.15
C 2.63 1.21 -4.33
C -0.21 0.84 4.30
N 1.11 -0.28 -0.26
H -3.24 -2.03 1.56
C 1.46 0.21 -4.44
C -0.88 -2.13 0.58
C -0.94 -0.53 2.53
C 1.79 0.79 -2.16
C -1.44 -0.86 1.13
C 0.31 0.18 2.98
H -4.00 0.40 2.59
H -1.10 -1.42 3.16
H -1.24 -3.04 1.07
H 1.67 -0.64 -5.08

Structure: C(=N/c1cc2c(nn1)CCC2)/[C@H]1CN[C@H]2OCC[C@H]12